Computed vibrations (isolated molecules, harmonic)

O=C(Nc1ccccc1)Nc1nc[nH]n1, C9H9N5O:

Harmonic vibrations (cm^-1): 26, 38, 84, 89, 92, 209, 250, 285, 323, 350, 414, 453, 514, 529, 535, 539, 625, 665, 691, 710, 715, 748, 766, 775, 832, 849, 865, 891, 920, 984, 993, 998, 1004, 1016, 1045, 1061, 1104, 1112, 1172, 1189, 1200, 1283, 1294, 1301, 1343, 1355, 1362, 1433, 1484, 1502, 1533, 1538, 1612, 1630, 1656, 1668, 1776, 3170, 3186, 3195, 3209, 3256, 3278, 3486, 3643, 3685
Zero-point energy: 116.6 kcal/mol
Entropy at 298.15 K (vibrations below 60 cm^-1 counted as 60): 461.1 J/(mol K)
Rotational constants (GHz): 1.560, 0.306, 0.256

O=C(Nc1ccccc1)Nc1ncc2occc2n1, C13H10N4O2:

Harmonic vibrations (cm^-1): 26, 33, 64, 70, 87, 170, 178, 209, 237, 255, 346, 374, 387, 414, 435, 443, 515, 546, 588, 592, 621, 624, 659, 700, 712, 727, 736, 760, 767, 784, 800, 817, 848, 850, 888, 895, 905, 920, 966, 983, 990, 1004, 1016, 1042, 1056, 1069, 1111, 1162, 1172, 1187, 1199, 1234, 1271, 1282, 1297, 1340, 1348, 1357, 1360, 1436, 1484, 1505, 1521, 1538, 1558, 1612, 1636, 1648, 1656, 1665, 1774, 3169, 3186, 3193, 3194, 3209, 3254, 3269, 3288, 3454, 3634
Zero-point energy: 137.7 kcal/mol
Entropy at 298.15 K (vibrations below 60 cm^-1 counted as 60): 507.8 J/(mol K)
Rotational constants (GHz): 0.830, 0.194, 0.157

O=C(Nc1ccccc1)Nc1ncccn1, C11H10N4O:

Harmonic vibrations (cm^-1): 28, 40, 83, 84, 96, 206, 207, 256, 268, 349, 409, 414, 420, 515, 527, 540, 624, 636, 645, 695, 701, 724, 738, 762, 768, 806, 820, 849, 876, 916, 921, 984, 1003, 1004, 1007, 1011, 1016, 1039, 1056, 1095, 1111, 1121, 1172, 1200, 1227, 1254, 1281, 1304, 1342, 1360, 1370, 1428, 1482, 1490, 1528, 1540, 1611, 1622, 1642, 1656, 1665, 1777, 3170, 3180, 3186, 3186, 3195, 3210, 3234, 3254, 3448, 3626
Zero-point energy: 127.2 kcal/mol
Entropy at 298.15 K (vibrations below 60 cm^-1 counted as 60): 472.4 J/(mol K)
Rotational constants (GHz): 1.390, 0.265, 0.223

O=C(Nc1ccccc1)Nc1nnc[nH]1, C9H9N5O:

Harmonic vibrations (cm^-1): 29, 46, 60, 90, 101, 180, 232, 316, 356, 378, 407, 416, 448, 481, 524, 599, 628, 630, 655, 701, 710, 725, 760, 770, 827, 849, 855, 880, 935, 971, 990, 1005, 1009, 1020, 1035, 1049, 1075, 1096, 1101, 1175, 1196, 1242, 1252, 1304, 1320, 1355, 1364, 1441, 1484, 1502, 1511, 1539, 1571, 1637, 1649, 1659, 1748, 3185, 3188, 3198, 3204, 3216, 3283, 3609, 3623, 3635
Zero-point energy: 115.8 kcal/mol
Entropy at 298.15 K (vibrations below 60 cm^-1 counted as 60): 465.1 J/(mol K)
Rotational constants (GHz): 1.450, 0.312, 0.272